# Acidities (calculated, isolated molecules, 298.15 K, machine-learned potential, ±0.4 kcal/mol)

## C#CCOC(C)=O

ion formed: atom, deprotonation enthalpy (kcal/mol)
- C#CCOC([CH2-])=O: C, 368.1
- [C-]#CCOC(C)=O: C, 371.2

## C#CC(=S)CSC

- [C-]#CC(=S)CSC: C, 354.7

## CSCCCS

- CSCCC[S-]: S, 349.2

## C#CCC=CC(=O)CC(=O)O

- C#CCC=CC(=O)[CH-]C(=O)O: C, 327.1
- C#CCC=CC(=O)CC(=O)[O-]: O, 335.4
- [C-]#CCC=CC(=O)CC(=O)O: C, 364.6